**Geometry (calculated, gas phase, Å, at the energy minimum)**

CC(C)[C@]12CC[C@]1(Oc1cnncn1)[C@@H](C=O)CCS2, C14H19N3O2S:

39
CC(C)[C@]12CC[C@]1(Oc1cnncn1)[C@@H](C=O)CCS2
C 2.214 2.915 0.861
C 1.636 1.506 1.011
C 1.200 1.338 2.470
C 0.573 1.258 -0.099
C -0.720 2.066 0.187
C -1.294 0.794 0.879
C -0.294 -0.027 0.035
O -0.948 -0.174 -1.260
C -1.983 -0.995 -1.377
C -2.594 -1.068 -2.650
N -3.617 -1.859 -2.869
N -4.082 -2.616 -1.853
C -3.475 -2.509 -0.690
N -2.430 -1.716 -0.378
C 0.550 -1.265 0.303
C -0.163 -2.497 0.814
O 0.015 -3.605 0.369
C 1.381 -1.541 -0.960
C 2.238 -0.366 -1.451
S 1.409 1.243 -1.713
H 2.583 3.092 -0.146
H 1.462 3.670 1.092
H 3.038 3.049 1.560
H 2.450 0.800 0.840
H 0.429 2.058 2.743
H 2.063 1.535 3.106
H 0.840 0.340 2.712
H -0.603 2.956 0.798
H -1.268 2.312 -0.718
H -1.097 0.764 1.944
H -2.339 0.559 0.705
H -2.230 -0.473 -3.475
H -3.861 -3.132 0.104
H 1.224 -1.001 1.125
H -0.810 -2.332 1.690
H 0.714 -1.872 -1.754
H 2.050 -2.377 -0.753
H 3.080 -0.215 -0.776
H 2.657 -0.612 -2.426

Rotational constants (GHz): 0.580, 0.238, 0.228

CC(C)[C@]12CC[C@@]1(Oc1cnncn1)[C@@H](C=O)CCS2, C14H19N3O2S:

39
CC(C)[C@]12CC[C@@]1(Oc1cnncn1)[C@@H](C=O)CCS2
C 1.648 2.553 -1.920
C 0.916 1.250 -1.611
C -0.211 1.036 -2.611
C 0.516 1.225 -0.130
C 1.733 1.238 0.834
C 1.031 0.203 1.723
C 0.044 -0.104 0.569
O 0.560 -1.176 -0.265
C 0.654 -2.402 0.243
C 1.202 -3.398 -0.595
N 1.337 -4.637 -0.185
N 0.939 -4.953 1.065
C 0.432 -3.986 1.802
N 0.257 -2.693 1.460
C -1.458 -0.318 0.827
C -1.848 -0.116 2.275
O -2.836 0.483 2.623
C -2.357 0.462 -0.122
C -2.238 1.978 -0.004
S -0.573 2.561 0.432
H 0.971 3.403 -1.842
H 2.047 2.523 -2.933
H 2.480 2.722 -1.236
H 1.627 0.429 -1.732
H -0.994 1.786 -2.489
H -0.649 0.044 -2.522
H 0.180 1.133 -3.624
H 2.612 0.831 0.336
H 1.985 2.193 1.289
H 0.532 0.672 2.565
H 1.616 -0.639 2.078
H 1.526 -3.165 -1.600
H 0.120 -4.268 2.797
H -1.652 -1.383 0.670
H -1.199 -0.613 3.013
H -3.393 0.188 0.079
H -2.133 0.149 -1.138
H -2.562 2.453 -0.928
H -2.865 2.337 0.808

Rotational constants (GHz): 0.511, 0.254, 0.206

C#CCC(=O)OOC(C)=O, C6H6O4:

16
C#CCC(=O)OOC(C)=O
C -2.891 3.043 0.546
C -2.166 2.159 0.920
C -1.286 1.096 1.381
C -0.300 0.661 0.319
O -0.390 0.765 -0.861
O 0.748 0.060 0.978
O 1.679 -0.474 0.035
C 1.200 -1.661 -0.483
C 2.178 -2.144 -1.508
O 0.169 -2.160 -0.156
H -3.532 3.821 0.213
H -0.743 1.396 2.276
H -1.863 0.206 1.642
H 2.082 -3.221 -1.597
H 3.194 -1.866 -1.247
H 1.923 -1.680 -2.459

Rotational constants (GHz): 4.153, 0.645, 0.633